# Conformers (calculated, isolated molecules, atoms numbered as in the SMILES, hydrogens last, from a machine-learned potential, ±0.4 kJ/mol)

## CS[C@@H]1C[C@H]1/C=C/CCO

conformer,shape,relative energy (kJ/mol)
1,C1-S2-C3-C4 145°; C4-C5-C6-C7 -16°; C6-C7-C8-C9 107°; C7-C8-C9-O10 -64°; C8-C9-O10-H24 50°,0.0
2,C1-S2-C3-C4 145°; C4-C5-C6-C7 96°; C6-C7-C8-C9 106°; C7-C8-C9-O10 -64°; C8-C9-O10-H24 49°,2.0
3,C1-S2-C3-C4 -74°; C4-C5-C6-C7 97°; C6-C7-C8-C9 106°; C7-C8-C9-O10 -63°; C8-C9-O10-H24 47°,2.3
4,C1-S2-C3-C4 146°; C4-C5-C6-C7 96°; C6-C7-C8-C9 -121°; C7-C8-C9-O10 -63°; C8-C9-O10-H24 178°,6.6
5,C1-S2-C3-C4 144°; C4-C5-C6-C7 96°; C6-C7-C8-C9 122°; C7-C8-C9-O10 61°; C8-C9-O10-H24 67°,7.8

## CS[C@@H]1C[C@@H]1/C=C/CCl

conformer,shape,relative energy (kJ/mol)
1,C1-S2-C3-C4 145°; C4-C5-C6-C7 147°; C6-C7-C8-Cl9 -114°,0.0
2,C1-S2-C3-C4 146°; C4-C5-C6-C7 144°; C6-C7-C8-Cl9 116°,1.4
3,C1-S2-C3-C4 -74°; C4-C5-C6-C7 146°; C6-C7-C8-Cl9 116°,5.0
4,C1-S2-C3-C4 -73°; C4-C5-C6-C7 144°; C6-C7-C8-Cl9 -118°,5.9

## CS[C@@H]1C[C@@H]1/C=C\CCl

conformer,shape,relative energy (kJ/mol)
1,C1-S2-C3-C4 147°; C4-C5-C6-C7 151°; C6-C7-C8-Cl9 101°,0.0
2,C1-S2-C3-C4 146°; C4-C5-C6-C7 145°; C6-C7-C8-Cl9 -108°,1.5
3,C1-S2-C3-C4 -84°; C4-C5-C6-C7 -155°; C6-C7-C8-Cl9 -109°,8.9

## CS[C@@H]1C[C@H]1/C=C/CCl

conformer,shape,relative energy (kJ/mol)
1,C1-S2-C3-C4 146°; C4-C5-C6-C7 -15°; C6-C7-C8-Cl9 -115°,0.0
2,C1-S2-C3-C4 -74°; C4-C5-C6-C7 -20°; C6-C7-C8-Cl9 -116°,0.8
3,C1-S2-C3-C4 144°; C4-C5-C6-C7 92°; C6-C7-C8-Cl9 116°,1.7
4,C1-S2-C3-C4 -73°; C4-C5-C6-C7 93°; C6-C7-C8-Cl9 115°,1.8
5,C1-S2-C3-C4 -73°; C4-C5-C6-C7 -19°; C6-C7-C8-Cl9 118°,1.9

## CS[C@@H]1C[C@H]1/C=C\CCl

conformer,shape,relative energy (kJ/mol)
1,C1-S2-C3-C4 144°; C4-C5-C6-C7 -154°; C6-C7-C8-Cl9 -96°,0.0
2,C1-S2-C3-C4 -74°; C4-C5-C6-C7 -149°; C6-C7-C8-Cl9 113°,3.9
3,C1-S2-C3-C4 -80°; C4-C5-C6-C7 118°; C6-C7-C8-Cl9 -109°,5.0
4,C1-S2-C3-C4 -75°; C4-C5-C6-C7 -48°; C6-C7-C8-Cl9 110°,7.2
5,C1-S2-C3-C4 144°; C4-C5-C6-C7 -48°; C6-C7-C8-Cl9 110°,7.3

## CS[C@@H]1C[C@@H]1/C=C/CN

conformer,shape,relative energy (kJ/mol)
1,C1-S2-C3-C4 143°; C4-C5-C6-C7 144°; C6-C7-C8-N9 3°; C7-C8-N9-H21 -176°,0.0
2,C1-S2-C3-C4 146°; C4-C5-C6-C7 148°; C6-C7-C8-N9 -5°; C7-C8-N9-H21 -65°,0.4
3,C1-S2-C3-C4 -75°; C4-C5-C6-C7 146°; C6-C7-C8-N9 -1°; C7-C8-N9-H21 -58°,1.9
4,C1-S2-C3-C4 -75°; C4-C5-C6-C7 146°; C6-C7-C8-N9 123°; C7-C8-N9-H21 -66°,2.2
5,C1-S2-C3-C4 144°; C4-C5-C6-C7 147°; C6-C7-C8-N9 -116°; C7-C8-N9-H21 -58°,3.5